## Calculated isomers (isolated molecules, 298.15 K)

### C7H9BO5 (±0.02 eV)

isomer: ΔH relative to the lowest isomer listed (eV)
C#CCCC(=O)OC(=O)CB(O)O: 1.079
CC#CCC(=O)OC(=O)CB(O)O: 0.918
O=C(Cc1ccco1)[C@@H](O)B(O)O: 0.753
O=C(O)[C@@H](CB(O)O)c1ccco1: 0.000

### C14H23NOSi (±0.03 eV)

CO/C(CCc1ccccc1)=N/C[Si](C)(C)C: 0.700
CN(C[Si](C)(C)C)C(=O)CCc1ccccc1: 0.000
COc1ccc(CN(C)/C=C/[Si](C)(C)C)cc1: 1.378

### C14H17FN4OS (±0.04 eV)

C#C[C@@H](N)[C@@H]1SC[C@H](C)[C@H]1NC(=O)Nc1ccc(F)nc1: 0.000
N[C@@H]1CSC[C@@H]1/C=C/CCOc1cnc2[nH]cnc2c1F: 0.051
CCc1cc(NO)c(F)cc1/C=N/c1nscc1N(C)C: 1.641

### C6H13NOSi (±0.008 eV)

C[Si](C)(C)/C=C/C(N)=O: 0.036
C[Si](C)(C)/C=C\C(N)=O: 0.000

### C9H10N2O (±0.02 eV)

C=C[C@@H](C#N)OC/C=C/CC#N: 2.683
COc1nc2ccc(C)cc2[nH]1: 0.053
C=Cc1ccc(C(N)=O)cc1N: 0.000
C=CCc1nccc(C(C)=O)n1: 0.940
COc1ccc(C(C)=[N+]=[N-])cc1: 2.236
N#Cc1ccc(C[C@@H](N)O)cc1: 0.345

### C9H16O2S (±0.01 eV)

OCC[C@@]12CCCS[C@@H]1OCC2: 0.000
OCC[C@@]12CCCS[C@H]1OCC2: 0.205

### C11H15Br (±0.02 eV)

C[C@@H](CCBr)Cc1ccccc1: 0.108
Cc1ccc(C(C)C)c(C)c1Br: 0.000
C[C@@H](Br)CCCc1ccccc1: 0.041
CC(C)(C)c1cccc(CBr)c1: 0.030

### C6H6F2O4 (±0.01 eV)

O=C(O)/C=C\C(=O)OCC(F)F: 0.162
O=C(O)/C=C/C(=O)OCC(F)F: 0.000